**Bonds broken and formed (computed, gas phase, 298.15 K, bond dissociation enthalpies in kcal/mol, from a machine-learned potential, ±0.5 kcal/mol)**

SC1COC(C2CC2)C1 + ammonia (N) → aminocyclopropane (NC1CC1) + SC1CCOC1: ΔH 13.0 kcal/mol
  broken: C-C in SC1COC(C2CC2)C1 94.8, N-H in ammonia (N) 107.2
  formed: C-N in aminocyclopropane (NC1CC1) 95.6, C-H in SC1CCOC1 93.4